**Conformers (calculated, gas phase, atoms numbered as in the SMILES, hydrogens last, from a machine-learned potential, ±0.1 kcal/mol)**

NC[C@H](CC1CC1)OC(F)(F)F:

conformer: shape | ΔE (kcal/mol)
1: H13-N1-C2-C3 -60°; N1-C2-C3-C4 178°; C2-C3-C4-C5 175°; C3-C4-C5-C6 -81°; C2-C3-O8-C9 -120° | 0.00
2: H13-N1-C2-C3 85°; N1-C2-C3-C4 -64°; C2-C3-C4-C5 177°; C3-C4-C5-C6 -82°; C2-C3-O8-C9 -105° | 0.21
3: H13-N1-C2-C3 -64°; N1-C2-C3-C4 -171°; C2-C3-C4-C5 -56°; C3-C4-C5-C6 92°; C2-C3-O8-C9 -136° | 0.39
4: H13-N1-C2-C3 -175°; N1-C2-C3-C4 56°; C2-C3-C4-C5 59°; C3-C4-C5-C6 76°; C2-C3-O8-C9 -68° | 0.72
5: H13-N1-C2-C3 -59°; N1-C2-C3-C4 62°; C2-C3-C4-C5 65°; C3-C4-C5-C6 -90°; C2-C3-O8-C9 -65° | 1.19

NC[C@H](CC1CC1)c1ccc(C(F)(F)F)cc1:

1: H18-N1-C2-C3 -72°; N1-C2-C3-C4 -63°; C2-C3-C4-C5 173°; C3-C4-C5-C6 -151°; C2-C3-C8-C9 64° | 0.00
2: H18-N1-C2-C3 175°; N1-C2-C3-C4 -176°; C2-C3-C4-C5 63°; C3-C4-C5-C6 -93°; C2-C3-C8-C9 65° | 0.03
3: H18-N1-C2-C3 -168°; N1-C2-C3-C4 64°; C2-C3-C4-C5 174°; C3-C4-C5-C6 -151°; C2-C3-C8-C9 -96° | 0.08
4: H18-N1-C2-C3 62°; N1-C2-C3-C4 -178°; C2-C3-C4-C5 66°; C3-C4-C5-C6 79°; C2-C3-C8-C9 -120° | 0.31
5: H18-N1-C2-C3 78°; N1-C2-C3-C4 -64°; C2-C3-C4-C5 175°; C3-C4-C5-C6 90°; C2-C3-C8-C9 60° | 0.65

NC[C@H](CC1CCC1)C(=O)O:

1: H12-N1-C2-C3 -164°; N1-C2-C3-C4 -168°; C2-C3-C4-C5 160°; C3-C4-C5-C6 -172°; C2-C3-C9-O10 132°; hydrogen bond O11-H···N1 1.79 Å | 0.00
2: H12-N1-C2-C3 -168°; N1-C2-C3-C4 -169°; C2-C3-C4-C5 71°; C3-C4-C5-C6 -81°; C2-C3-C9-O10 140°; hydrogen bond O11-H···N1 1.77 Å | 0.77
3: H12-N1-C2-C3 167°; N1-C2-C3-C4 -171°; C2-C3-C4-C5 -65°; C3-C4-C5-C6 -176°; C2-C3-C9-O10 9° | 0.94
4: H12-N1-C2-C3 52°; N1-C2-C3-C4 177°; C2-C3-C4-C5 174°; C3-C4-C5-C6 73°; C2-C3-C9-O10 57° | 1.03
5: H12-N1-C2-C3 -57°; N1-C2-C3-C4 -65°; C2-C3-C4-C5 174°; C3-C4-C5-C6 -169°; C2-C3-C9-O10 90° | 1.63

NC[C@H](CC1CCC1)[C@H]1CO1:

1: H12-N1-C2-C3 63°; N1-C2-C3-C4 -174°; C2-C3-C4-C5 171°; C3-C4-C5-C6 -65°; C2-C3-C9-C10 -144° | 0.00
2: H12-N1-C2-C3 -162°; N1-C2-C3-C4 67°; C2-C3-C4-C5 175°; C3-C4-C5-C6 -64°; C2-C3-C9-C10 -131° | 0.28
3: H12-N1-C2-C3 -54°; N1-C2-C3-C4 -164°; C2-C3-C4-C5 74°; C3-C4-C5-C6 171°; C2-C3-C9-C10 -142°; hydrogen bond N1-H···O11 2.27 Å | 0.41
4: H12-N1-C2-C3 -53°; N1-C2-C3-C4 -174°; C2-C3-C4-C5 174°; C3-C4-C5-C6 -170°; C2-C3-C9-C10 -144° | 0.92
5: H12-N1-C2-C3 -164°; N1-C2-C3-C4 -63°; C2-C3-C4-C5 176°; C3-C4-C5-C6 -72°; C2-C3-C9-C10 -137° | 1.24

NC[C@H](C[C@H]1CO1)c1ccncc1:

1: H14-N1-C2-C3 -58°; N1-C2-C3-C4 -178°; C2-C3-C4-C5 172°; C3-C4-C5-C6 -139°; C2-C3-C8-C9 57° | 0.00
2: H14-N1-C2-C3 -59°; N1-C2-C3-C4 -179°; C2-C3-C4-C5 172°; C3-C4-C5-C6 96°; C2-C3-C8-C9 -121° | 0.53
3: H14-N1-C2-C3 -68°; N1-C2-C3-C4 57°; C2-C3-C4-C5 57°; C3-C4-C5-C6 -152°; C2-C3-C8-C9 -88° | 0.59
4: H14-N1-C2-C3 -57°; N1-C2-C3-C4 -64°; C2-C3-C4-C5 174°; C3-C4-C5-C6 -140°; C2-C3-C8-C9 -120° | 0.96
5: H14-N1-C2-C3 168°; N1-C2-C3-C4 -64°; C2-C3-C4-C5 171°; C3-C4-C5-C6 95°; C2-C3-C8-C9 -118° | 1.11

NC[C@H](C[C@@H]1CO1)c1ccncc1:

1: H14-N1-C2-C3 -159°; N1-C2-C3-C4 -57°; C2-C3-C4-C5 -57°; C3-C4-C5-C6 150°; C2-C3-C8-C9 -147° | 0.00
2: H14-N1-C2-C3 -67°; N1-C2-C3-C4 -174°; C2-C3-C4-C5 177°; C3-C4-C5-C6 -90°; C2-C3-C8-C9 -113° | 0.40
3: H14-N1-C2-C3 -171°; N1-C2-C3-C4 59°; C2-C3-C4-C5 63°; C3-C4-C5-C6 134°; C2-C3-C8-C9 -91° | 0.43
4: H14-N1-C2-C3 69°; N1-C2-C3-C4 -57°; C2-C3-C4-C5 -56°; C3-C4-C5-C6 151°; C2-C3-C8-C9 33° | 0.88
5: H14-N1-C2-C3 62°; N1-C2-C3-C4 -178°; C2-C3-C4-C5 66°; C3-C4-C5-C6 136°; C2-C3-C8-C9 57° | 0.88